Calculated conformers (isolated molecules, atoms numbered as in the SMILES, hydrogens last, ±0.1 kcal/mol)

**N[C@H](CCl)CCCl**

conformer,shape,ΔE (kcal/mol)
1,H8-N1-C2-C3 52°; N1-C2-C3-Cl4 -62°; N1-C2-C5-C6 -63°; C2-C5-C6-Cl7 -67°,0.00
2,H8-N1-C2-C3 -61°; N1-C2-C3-Cl4 -65°; N1-C2-C5-C6 176°; C2-C5-C6-Cl7 57°,0.52
3,H8-N1-C2-C3 -169°; N1-C2-C3-Cl4 -64°; N1-C2-C5-C6 -53°; C2-C5-C6-Cl7 -59°,0.87
4,H8-N1-C2-C3 59°; N1-C2-C3-Cl4 60°; N1-C2-C5-C6 -60°; C2-C5-C6-Cl7 -179°,0.87
5,H8-N1-C2-C3 -60°; N1-C2-C3-Cl4 -61°; N1-C2-C5-C6 -60°; C2-C5-C6-Cl7 -178°,1.21

**N[C@H](CCl)Cc1ccc(Cl)cc1**

conformer,shape,ΔE (kcal/mol)
1,H13-N1-C2-C3 -178°; N1-C2-C3-Cl4 65°; N1-C2-C5-C6 -63°; C2-C5-C6-C7 98°,0.00
2,H13-N1-C2-C3 60°; N1-C2-C3-Cl4 174°; N1-C2-C5-C6 62°; C2-C5-C6-C7 -88°,0.18
3,H13-N1-C2-C3 -58°; N1-C2-C3-Cl4 -62°; N1-C2-C5-C6 -175°; C2-C5-C6-C7 -102°,0.28
4,H13-N1-C2-C3 172°; N1-C2-C3-Cl4 172°; N1-C2-C5-C6 -66°; C2-C5-C6-C7 -77°,0.62
5,H13-N1-C2-C3 -177°; N1-C2-C3-Cl4 65°; N1-C2-C5-C6 -177°; C2-C5-C6-C7 -108°,0.78

**N[C@H](CCl)Cc1ccccc1**

conformer,shape,ΔE (kcal/mol)
1,H12-N1-C2-C3 -179°; N1-C2-C3-Cl4 65°; N1-C2-C5-C6 -63°; C2-C5-C6-C7 -80°,0.00
2,H12-N1-C2-C3 -57°; N1-C2-C3-Cl4 174°; N1-C2-C5-C6 62°; C2-C5-C6-C7 -88°,0.31
3,H12-N1-C2-C3 63°; N1-C2-C3-Cl4 -65°; N1-C2-C5-C6 -176°; C2-C5-C6-C7 74°,0.35
4,H12-N1-C2-C3 170°; N1-C2-C3-Cl4 172°; N1-C2-C5-C6 -66°; C2-C5-C6-C7 101°,0.66
5,H12-N1-C2-C3 -57°; N1-C2-C3-Cl4 60°; N1-C2-C5-C6 61°; C2-C5-C6-C7 -87°,0.75